Relaxed molecules: calculated positions (Å); atoms in the order of the SMILES, hydrogens last

atom x y z
C1 1.522 -1.240 2.407
O2 0.772 -0.221 1.762
C3 0.385 -0.493 0.437
C4 -0.395 -1.807 0.334
C5 -0.902 -2.161 -1.056
O6 0.138 -2.468 -1.966
O7 1.525 -0.656 -0.392
C8 2.473 0.403 -0.320
C9 -0.453 0.696 -0.002
C10 -1.205 1.414 0.923
C11 -2.011 2.471 0.517
C12 -2.058 2.809 -0.828
Cl13 -3.055 4.129 -1.341
C14 -1.317 2.108 -1.768
C15 -0.520 1.050 -1.348
H16 2.021 -0.760 3.244
H17 0.877 -2.034 2.783
H18 2.269 -1.667 1.736
H19 0.248 -2.618 0.678
H20 -1.243 -1.727 1.015
H21 -1.533 -1.355 -1.445
H22 -1.522 -3.052 -0.982
H23 0.871 -1.879 -1.761
H24 2.966 0.418 0.651
H25 2.003 1.371 -0.493
H26 3.204 0.208 -1.099
H27 -1.152 1.150 1.969
H28 -2.594 3.030 1.233
H29 -1.367 2.385 -2.810
H30 0.058 0.499 -2.079

SMILES: COC(CCO)(OC)c1ccc(Cl)cc1

---

atom x y z
O1 -2.392 -1.066 0.844
C2 -1.423 -0.511 0.562
C3 -0.382 0.301 0.359
C4 -0.459 1.600 1.010
O5 0.421 2.430 0.908
C6 0.815 -0.034 -0.470
C7 0.733 -1.398 -1.074
O8 -0.206 -2.139 -0.893
H9 -1.366 1.796 1.603
H10 1.730 0.031 0.125
H11 0.947 0.697 -1.272
H12 1.581 -1.709 -1.702

SMILES: O=C=C(C=O)CC=O

---

atom x y z
C1 -1.278 -3.478 -0.179
C2 -1.012 -2.360 -0.543
C3 -0.743 -1.053 -1.033
N4 -0.038 -0.256 -0.320
O5 0.103 0.956 -1.017
C6 0.753 1.929 -0.305
O7 1.000 2.956 -0.862
C8 1.098 1.649 1.132
Br9 -0.511 1.781 2.206
H10 -1.504 -4.460 0.159
H11 -1.135 -0.746 -1.997
H12 1.771 2.425 1.471
H13 1.497 0.655 1.288

SMILES: C#C/C=N/OC(=O)CBr

---

atom x y z
N1 -0.885 -3.472 1.256
C2 -1.051 -2.151 0.643
C3 -0.202 -2.056 -0.583
C4 0.752 -1.149 -0.819
O5 1.474 -1.136 -1.986
C6 1.171 -0.010 0.052
C7 0.634 1.317 -0.454
C8 0.872 2.584 0.398
C9 -0.540 3.061 -0.008
C10 -0.882 1.593 -0.350
H11 0.067 -3.580 1.580
H12 -1.487 -3.563 2.064
H13 -2.102 -2.055 0.365
H14 -0.829 -1.321 1.321
H15 -0.382 -2.822 -1.331
H16 1.148 -1.837 -2.555
H17 0.829 -0.170 1.075
H18 2.263 0.019 0.069
H19 0.972 1.487 -1.477
H20 1.723 3.216 0.150
H21 0.911 2.332 1.458
H22 -1.143 3.563 0.744
H23 -0.504 3.676 -0.905
H24 -1.307 1.079 0.513
H25 -1.502 1.394 -1.221

SMILES: NC/C=C(/O)CC1CCC1